**Calculated conformers (gas phase, atoms numbered as in the SMILES, hydrogens last, from a machine-learned potential, ±0.004 eV)**

CN(C)[C@]1(Cl)N[C@@]1(F)C#Cc1cnsc1/C(N)=N/OC(C)(C)C

conformer	shape	relative energy (eV)
1	C1-N2-C4-Cl5 69°; S14-C15-C16-N17 -175°; C15-C16-N17-H32 25°; C16-N18-O19-C20 -180°; N18-O19-C20-C21 60°	0.000
2	C1-N2-C4-Cl5 -64°; S14-C15-C16-N17 -171°; C15-C16-N17-H32 166°; C16-N18-O19-C20 -177°; N18-O19-C20-C21 -60°	0.002
3	C1-N2-C4-Cl5 69°; S14-C15-C16-N17 -170°; C15-C16-N17-H32 -167°; C16-N18-O19-C20 -178°; N18-O19-C20-C21 -180°	0.045
4	C1-N2-C4-Cl5 69°; S14-C15-C16-N17 166°; C15-C16-N17-H32 20°; C16-N18-O19-C20 179°; N18-O19-C20-C21 -179°	0.053
5	C1-N2-C4-Cl5 64°; S14-C15-C16-N17 158°; C15-C16-N17-H32 19°; C16-N18-O19-C20 176°; N18-O19-C20-C21 -61°	0.103

CN(C)[C@]1(Cn2ccnn2)CCC[C@H](CO)C1

conformer	shape	relative energy (eV)
1	C1-N2-C4-C5 -50°; N2-C4-C5-N6 -61°; C4-C5-N6-C7 -78°; C13-C14-C15-O16 -61°; C14-C15-O16-H37 -179°; N2 on C4 equatorial; C5 on C4 axial; C15 on C14 equatorial	0.000
2	C1-N2-C4-C5 167°; N2-C4-C5-N6 -49°; C4-C5-N6-C7 -78°; C13-C14-C15-O16 178°; C14-C15-O16-H37 -69°; N2 on C4 equatorial; C5 on C4 axial; C15 on C14 equatorial	0.033
3	C1-N2-C4-C5 -71°; N2-C4-C5-N6 54°; C4-C5-N6-C7 -113°; C13-C14-C15-O16 62°; C14-C15-O16-H37 64°; N2 on C4 axial; C5 on C4 equatorial; C15 on C14 axial	0.065
4	C1-N2-C4-C5 77°; N2-C4-C5-N6 -140°; C4-C5-N6-C7 80°; C13-C14-C15-O16 59°; C14-C15-O16-H37 60°; N2 on C4 equatorial; C5 on C4 axial; C15 on C14 equatorial	0.088
5	C1-N2-C4-C5 85°; N2-C4-C5-N6 -64°; C4-C5-N6-C7 -76°; C13-C14-C15-O16 175°; C14-C15-O16-H37 -180°; N2 on C4 equatorial; C5 on C4 axial; C15 on C14 equatorial	0.104

CN(C)[C@]1(Cn2ccnn2)CCC[C@@H](CO)C1

conformer	shape	relative energy (eV)
1	C1-N2-C4-C5 -68°; N2-C4-C5-N6 176°; C4-C5-N6-C7 -88°; C13-C14-C15-O16 -176°; C14-C15-O16-H37 178°; N2 on C4 axial; C5 on C4 equatorial; C15 on C14 equatorial	0.000
2	C1-N2-C4-C5 52°; N2-C4-C5-N6 60°; C4-C5-N6-C7 78°; C13-C14-C15-O16 65°; C14-C15-O16-H37 -73°; N2 on C4 axial; C5 on C4 equatorial; C15 on C14 equatorial	0.012
3	C1-N2-C4-C5 -53°; N2-C4-C5-N6 -59°; C4-C5-N6-C7 -78°; C13-C14-C15-O16 64°; C14-C15-O16-H37 -72°; N2 on C4 axial; C5 on C4 equatorial; C15 on C14 equatorial	0.025
4	C1-N2-C4-C5 79°; N2-C4-C5-N6 -59°; C4-C5-N6-C7 -77°; C13-C14-C15-O16 -63°; C14-C15-O16-H37 66°; N2 on C4 axial; C5 on C4 equatorial; C15 on C14 equatorial	0.035
5	C1-N2-C4-C5 66°; N2-C4-C5-N6 -179°; C4-C5-N6-C7 88°; C13-C14-C15-O16 -60°; C14-C15-O16-H37 -64°; N2 on C4 axial; C5 on C4 equatorial; C15 on C14 equatorial	0.045

CN(C)[C@]1(F)[C@@H](NS(=O)(=O)c2ccc3ccccc3c2)[C@@]1(Cl)Br

conformer	shape	relative energy (eV)
1	C1-N2-C4-F5 -63°; C4-C6-N7-S8 172°; C6-N7-S8-O9 48°; N7-S8-C11-C12 -93°	0.000
2	C1-N2-C4-F5 67°; C4-C6-N7-S8 -112°; C6-N7-S8-O9 175°; N7-S8-C11-C12 62°	0.085
3	C1-N2-C4-F5 67°; C4-C6-N7-S8 -115°; C6-N7-S8-O9 -55°; N7-S8-C11-C12 63°	0.086
4	C1-N2-C4-F5 67°; C4-C6-N7-S8 -112°; C6-N7-S8-O9 -56°; N7-S8-C11-C12 -121°	0.109
5	C1-N2-C4-F5 67°; C4-C6-N7-S8 -97°; C6-N7-S8-O9 163°; N7-S8-C11-C12 -66°	0.142